## Conformers of N#CCSCCF (computed, isolated molecules, atoms numbered as in the SMILES, hydrogens last, ±0.1 kcal/mol)

| conformer | shape | energy above the lowest (kcal/mol) |
| --- | --- | --- |
| 1 | C2-C3-S4-C5 56°; C3-S4-C5-C6 77°; S4-C5-C6-F7 -65° | 0.00 |
| 2 | C2-C3-S4-C5 -57°; C3-S4-C5-C6 -76°; S4-C5-C6-F7 -178° | 1.29 |
| 3 | C2-C3-S4-C5 50°; C3-S4-C5-C6 62°; S4-C5-C6-F7 60° | 1.38 |
| 4 | C2-C3-S4-C5 65°; C3-S4-C5-C6 -92°; S4-C5-C6-F7 -177° | 1.48 |
| 5 | C2-C3-S4-C5 -60°; C3-S4-C5-C6 171°; S4-C5-C6-F7 63° | 1.79 |